## Isomers, computed (isolated molecules, 298.15 K)

### C9H14OS (±0.9 kJ/mol)

isomer	enthalpy above the lowest of these (kJ/mol)
C=C(C)C1=CCC[C@H]1[S@](C)=O	0.0
C=C(C)C1=CCC[C@H]1[S@@](C)=O	0.6

### C12H17NO3 (±1.1 kJ/mol)

isomer	enthalpy above the lowest of these (kJ/mol)
CC(=O)C[C@H](O)[C@@H](O)Cc1ccc(N)cc1	0.0
CC(=O)C[C@H](O)[C@H](O)Cc1ccc(N)cc1	2.3

### C10H11NO (±0.9 kJ/mol)

isomer	enthalpy above the lowest of these (kJ/mol)
CO/C=C/C=C/c1ccncc1	0.0
CO/C=C\C=C\c1ccncc1	5.2
CO/C=C/C=C\c1ccncc1	8.6
CO/C=C\C=C/c1ccncc1	15.2

### C8H11NO2 (±0.9 kJ/mol)

isomer	enthalpy above the lowest of these (kJ/mol)
NC/C=C/C=C/C=C/C(=O)O	0.0
NC/C=C/C=C/C=C\C(=O)O	5.3
NC/C=C/C=C\C=C\C(=O)O	6.7
NC/C=C/C=C\C=C/C(=O)O	14.1

### C9H7N7O6S (±1.4 kJ/mol)

isomer	enthalpy above the lowest of these (kJ/mol)
Nc1c(Sc2nncc(OC(=O)C/C=N/O)n2)noc1[N+](=O)[O-]	0.0
Nc1c(Sc2nncc(OC(=O)C/C=N\O)n2)noc1[N+](=O)[O-]	0.6

### C9H15NOS (±0.9 kJ/mol)

isomer	enthalpy above the lowest of these (kJ/mol)
C1C[C@H]2[C@H](CN1)C[C@@H]1COS[C@@H]12	0.0
C1C[C@H]2[C@H](CN1)C[C@H]1COS[C@H]12	2.9
C1C[C@H]2[C@H](CN1)C[C@H]1COS[C@@H]12	58.9
C1C[C@H]2[C@H](CN1)C[C@@H]1COS[C@H]12	86.9

### C16H18N2O4 (±4 kJ/mol)

isomer	enthalpy above the lowest of these (kJ/mol)
CC(=O)Nc1cccc2cnc(CO[C@H]3CCOCO3)cc12	0.0
C#C[C@H]1CCN[C@@H](C(N)=O)[C@@](O)(OC(=O)c2ccccc2)C1	43.5

### C10H9FO (±0.9 kJ/mol)

isomer	enthalpy above the lowest of these (kJ/mol)
O=Cc1cccc(/C=C/CF)c1	0.0
O=Cc1cccc(/C=C\CF)c1	8.6